Conformers of CO[C@H]1CC[C@H]2NC[C@@H](F)[C@@H]2[C@@H](Oc2cccc3ocnc23)CC1 (calculated, isolated molecules, atoms numbered as in the SMILES, hydrogens last, from a machine-learned potential, ±0.4 kJ/mol)

| conformer | shape | ΔE (kJ/mol) |
| --- | --- | --- |
| 1 | C1-O2-C3-C4 165°; C11-C12-O13-C14 -149°; C12-O13-C14-C15 -131° | 0.00 |
| 2 | C1-O2-C3-C4 69°; C11-C12-O13-C14 -164°; C12-O13-C14-C15 -172° | 0.20 |
| 3 | C1-O2-C3-C4 158°; C11-C12-O13-C14 -163°; C12-O13-C14-C15 -169° | 1.02 |
| 4 | C1-O2-C3-C4 156°; C11-C12-O13-C14 -156°; C12-O13-C14-C15 -179° | 1.12 |